**Conformers (calculated, isolated molecules, atoms numbered as in the SMILES, hydrogens last, ±0.004 eV)**

**CSCNS(=O)(=O)CN(C)C**

{"conformer": "1", "shape": "C1-S2-C3-N4 -68°; S2-C3-N4-S5 110°; C3-N4-S5-O6 -17°; N4-S5-C8-N9 -60°; S5-C8-N9-C10 142°", "delta_e_ev": 0.000}
{"conformer": "2", "shape": "C1-S2-C3-N4 -66°; S2-C3-N4-S5 104°; C3-N4-S5-O6 -5°; N4-S5-C8-N9 -177°; S5-C8-N9-C10 -65°", "delta_e_ev": 0.017}
{"conformer": "3", "shape": "C1-S2-C3-N4 -66°; S2-C3-N4-S5 169°; C3-N4-S5-O6 150°; N4-S5-C8-N9 60°; S5-C8-N9-C10 90°", "delta_e_ev": 0.028}
{"conformer": "4", "shape": "C1-S2-C3-N4 -67°; S2-C3-N4-S5 166°; C3-N4-S5-O6 148°; N4-S5-C8-N9 171°; S5-C8-N9-C10 -72°", "delta_e_ev": 0.082}
{"conformer": "5", "shape": "C1-S2-C3-N4 -67°; S2-C3-N4-S5 172°; C3-N4-S5-O6 14°; N4-S5-C8-N9 173°; S5-C8-N9-C10 -72°", "delta_e_ev": 0.082}

**C=C[C@H](C[C@@H](C=C)[S@](C)=O)C(=O)O**

{"conformer": "1", "shape": "C1-C2-C3-C4 -9°; C2-C3-C4-C5 -172°; C3-C4-C5-C6 174°; C4-C5-C6-C7 -122°; C4-C5-S8-C9 170°; hydrogen bond O13-H···O10 1.72 Å", "delta_e_ev": 0.000}
{"conformer": "2", "shape": "C1-C2-C3-C4 -122°; C2-C3-C4-C5 64°; C3-C4-C5-C6 66°; C4-C5-C6-C7 -124°; C4-C5-S8-C9 166°", "delta_e_ev": 0.052}
{"conformer": "3", "shape": "C1-C2-C3-C4 -121°; C2-C3-C4-C5 168°; C3-C4-C5-C6 69°; C4-C5-C6-C7 -125°; C4-C5-S8-C9 166°", "delta_e_ev": 0.055}
{"conformer": "4", "shape": "C1-C2-C3-C4 9°; C2-C3-C4-C5 73°; C3-C4-C5-C6 79°; C4-C5-C6-C7 -121°; C4-C5-S8-C9 168°", "delta_e_ev": 0.093}
{"conformer": "5", "shape": "C1-C2-C3-C4 6°; C2-C3-C4-C5 174°; C3-C4-C5-C6 165°; C4-C5-C6-C7 36°; C4-C5-S8-C9 176°", "delta_e_ev": 0.098}

**C=C[C@@H](C[C@@H](C=C)C(=O)O)[S@@](C)=O**

{"conformer": "1", "shape": "C1-C2-C3-C4 122°; C2-C3-C4-C5 -53°; C3-C4-C5-C6 177°; C4-C5-C6-C7 109°; C4-C5-C8-O9 -26°", "delta_e_ev": 0.000}
{"conformer": "2", "shape": "C1-C2-C3-C4 -34°; C2-C3-C4-C5 -165°; C3-C4-C5-C6 62°; C4-C5-C6-C7 -108°; C4-C5-C8-O9 -99°", "delta_e_ev": 0.011}
{"conformer": "3", "shape": "C1-C2-C3-C4 -15°; C2-C3-C4-C5 -72°; C3-C4-C5-C6 171°; C4-C5-C6-C7 6°; C4-C5-C8-O9 -13°", "delta_e_ev": 0.022}
{"conformer": "4", "shape": "C1-C2-C3-C4 130°; C2-C3-C4-C5 -131°; C3-C4-C5-C6 176°; C4-C5-C6-C7 -116°; C4-C5-C8-O9 87°", "delta_e_ev": 0.025}
{"conformer": "5", "shape": "C1-C2-C3-C4 -42°; C2-C3-C4-C5 -58°; C3-C4-C5-C6 -178°; C4-C5-C6-C7 -120°; C4-C5-C8-O9 -35°", "delta_e_ev": 0.030}

**NC(=S)CCCl**

{"conformer": "1", "shape": "H7-N1-C2-S3 169°; N1-C2-C4-C5 106°; C2-C4-C5-Cl6 -68°", "delta_e_ev": 0.000}
{"conformer": "2", "shape": "H7-N1-C2-S3 0°; N1-C2-C4-C5 -174°; C2-C4-C5-Cl6 179°", "delta_e_ev": 0.024}

**O=C(N[C@H]1CCCSO[C@H]1/C=N\O)[C@@H]1CCCCc2ccccc21**

{"conformer": "1", "shape": "O1-C2-N3-C4 -8°; C2-N3-C4-C5 154°; O9-C10-C11-N12 -142°; C11-N12-O13-H35 171°; O1-C2-C14-C15 -29°", "delta_e_ev": 0.000}
{"conformer": "2", "shape": "O1-C2-N3-C4 -7°; C2-N3-C4-C5 75°; O9-C10-C11-N12 -146°; C11-N12-O13-H35 175°; O1-C2-C14-C15 -144°; hydrogen bond N3-H···O13 2.05 Å", "delta_e_ev": 0.021}
{"conformer": "3", "shape": "O1-C2-N3-C4 5°; C2-N3-C4-C5 92°; O9-C10-C11-N12 -162°; C11-N12-O13-H35 180°; O1-C2-C14-C15 -146°", "delta_e_ev": 0.061}
{"conformer": "4", "shape": "O1-C2-N3-C4 -1°; C2-N3-C4-C5 76°; O9-C10-C11-N12 -149°; C11-N12-O13-H35 176°; O1-C2-C14-C15 27°; hydrogen bond N3-H···O13 2.06 Å", "delta_e_ev": 0.061}
{"conformer": "5", "shape": "O1-C2-N3-C4 -1°; C2-N3-C4-C5 -47°; O9-C10-C11-N12 -111°; C11-N12-O13-H35 176°; O1-C2-C14-C15 -1°", "delta_e_ev": 0.160}

**O=C(N[C@H]1CCCSO[C@@H]1/C=N/O)[C@H]1CCCCc2ccccc21**

{"conformer": "1", "shape": "O1-C2-N3-C4 -10°; C2-N3-C4-C5 79°; O9-C10-C11-N12 143°; C11-N12-O13-H35 -172°; O1-C2-C14-C15 -19°", "delta_e_ev": 0.000}
{"conformer": "2", "shape": "O1-C2-N3-C4 4°; C2-N3-C4-C5 -58°; O9-C10-C11-N12 -130°; C11-N12-O13-H35 -178°; O1-C2-C14-C15 -35°", "delta_e_ev": 0.068}
{"conformer": "3", "shape": "O1-C2-N3-C4 5°; C2-N3-C4-C5 -58°; O9-C10-C11-N12 -130°; C11-N12-O13-H35 -177°; O1-C2-C14-C15 -38°", "delta_e_ev": 0.141}
{"conformer": "4", "shape": "O1-C2-N3-C4 -5°; C2-N3-C4-C5 80°; O9-C10-C11-N12 134°; C11-N12-O13-H35 177°; O1-C2-C14-C15 144°", "delta_e_ev": 0.153}
{"conformer": "5", "shape": "O1-C2-N3-C4 6°; C2-N3-C4-C5 79°; O9-C10-C11-N12 -135°; C11-N12-O13-H35 179°; O1-C2-C14-C15 148°", "delta_e_ev": 0.197}